# Reaction enthalpies from bond strengths (computed, isolated molecules, 298.15 K, bond dissociation enthalpies in kJ/mol, ±1.9 kJ/mol)

O=C(O)COCCl + N → NC(=O)O + COCCl; broken C-C in O=C(O)COCCl 371, N-H in N 449; formed C-N in NC(=O)O 435, C-H in COCCl 411; ΔH 820 - 846 = -26 kJ/mol